**Computed acidities (gas phase, 298.15 K, from a machine-learned potential, ±0.4 kcal/mol)**

CN(C)CC=O:

ion formed: atom | deprotonation enthalpy (kcal/mol)
CN(C)[CH-]C=O: C | 362.8

NCNCCO:

NCNCC[O-]: O | 369.8
NC[N-]CCO: N | 375.4

C#CC(C)CC1CC1:

[C-]#CC(C)CC1CC1: C | 379.0